# Interaction energies of Cn1cccc1 and ethylene oxide (C1CO1), C···C (calculated, gas phase, molecules kept rigid in the shapes that they have in contact, zero with the same shapes far apart, ±0.1 kcal/mol)

| distance (Å) | energy (kcal/mol) |
| --- | --- |
| 3.04 | -3.2 |
| 3.24 | -5.1 |
| 3.44 | -5.6 |
| 3.64 | -5.3 |
| 3.84 | -4.7 |
| 4.14 | -3.8 |
| 4.44 | -2.9 |
| 4.94 | -1.9 |
| 5.44 | -1.2 |
| 6.44 | -0.6 |
| 7.44 | -0.3 |
| 9.44 | -0.1 |